Computed bond dissociation enthalpy by substituent (gas phase, 298.15 K, machine-learned potential, ±0.02 eV)

substituent	molecule	product	bond dissociation enthalpy (eV)
methoxy	COC1CCCCN1	COC1CCCC[N]1 + [H]	4.102
formyl	O=CC1CCCCN1	O=CC1CCCC[N]1 + [H]	4.102
hydroxymethyl	OCC1CCCCN1	OCC1CCCC[N]1 + [H]	4.104
hydroxy	OC1CCCCN1	OC1CCCC[N]1 + [H]	4.126
trifluoromethyl	FC(F)(F)C1CCCCN1	FC(F)(F)C1CCCC[N]1 + [H]	4.161
mercapto	SC1CCCCN1	SC1CCCC[N]1 + [H]	4.193
nitro	O=[N+]([O-])C1CCCCN1	O=[N+]([O-])C1CCCC[N]1 + [H]	4.337
chloro	ClC1CCCCN1	ClC1CCCC[N]1 + [H]	4.340

substituent	molecule	product	bond dissociation enthalpy (eV)
allyl	C=CCC1CCC(=O)N1	C=CCC1CCC(=O)[N]1 + [H]	4.726
4-methylphenyl	Cc1ccc(C2CCC(=O)N2)cc1	Cc1ccc(C2CCC(=O)[N]2)cc1 + [H]	4.734
chloromethyl	O=C1CCC(CCl)N1	O=C1CCC(CCl)[N]1 + [H]	4.734
carboxy	O=C1CCC(C(=O)O)N1	O=C1CCC(C(=O)O)[N]1 + [H]	4.737
hydroxy	O=C1CCC(O)N1	O=C1CCC(O)[N]1 + [H]	4.785
cyano	N#CC1CCC(=O)N1	N#CC1CCC(=O)[N]1 + [H]	4.786
trifluoromethoxy	O=C1CCC(OC(F)(F)F)N1	O=C1CCC(OC(F)(F)F)[N]1 + [H]	4.939
fluoro	O=C1CCC(F)N1	O=C1CCC(F)[N]1 + [H]	4.964

substituent	molecule	product	bond dissociation enthalpy (eV)
dimethylamino	CN(C)CC(=O)c1cccc(-c2ccccc2)c1	CN(C)CC(=O)c1cc[c]c(-c2ccccc2)c1 + [H]	4.878
isopropyl	CC(C)CC(=O)c1cccc(-c2ccccc2)c1	CC(C)CC(=O)c1cc[c]c(-c2ccccc2)c1 + [H]	4.883
aminomethyl	NCCC(=O)c1cccc(-c2ccccc2)c1	NCCC(=O)c1cc[c]c(-c2ccccc2)c1 + [H]	4.884
formyl	O=CCC(=O)c1cccc(-c2ccccc2)c1	O=CCC(=O)c1cc[c]c(-c2ccccc2)c1 + [H]	4.884
methylthio	CSCC(=O)c1cccc(-c2ccccc2)c1	CSCC(=O)c1cc[c]c(-c2ccccc2)c1 + [H]	4.886
fluoro	O=C(CF)c1cccc(-c2ccccc2)c1	O=C(CF)c1cc[c]c(-c2ccccc2)c1 + [H]	4.887
mercapto	O=C(CS)c1cccc(-c2ccccc2)c1	O=C(CS)c1cc[c]c(-c2ccccc2)c1 + [H]	4.889
nitro	O=C(C[N+](=O)[O-])c1cccc(-c2ccccc2)c1	O=C(C[N+](=O)[O-])c1cc[c]c(-c2ccccc2)c1 + [H]	4.895